# Calculated conformers of CS(=O)(=O)[C@H]1NCc2cccc(C(=O)Nc3nnns3)c2O1 (isolated molecules, atoms numbered as in the SMILES, hydrogens last, ±0.4 kJ/mol)

conformer: shape | relative energy (kJ/mol)
1: C1-S2-C5-N6 147°; C11-C12-C13-O14 -47°; C12-C13-N15-C16 172°; C13-N15-C16-N17 -169°; hydrogen bond N15-H···O3 2.08 Å | 0.00
2: C1-S2-C5-N6 78°; C11-C12-C13-O14 -30°; C12-C13-N15-C16 -180°; C13-N15-C16-N17 -177°; hydrogen bond N15-H···O4 2.08 Å | 1.31
3: C1-S2-C5-N6 75°; C11-C12-C13-O14 1°; C12-C13-N15-C16 178°; C13-N15-C16-N17 -179° | 2.48